**Calculated heats of reaction (isolated molecules, 298.15 K, from a machine-learned potential, ±0.7 kcal/mol)**

reaction                                                                                                 type                                                reaction enthalpy (kcal/mol)  Gibbs energy of reaction (kcal/mol)
CC(=O)NC(O)C(C)=O + hydrogen, [H][H] -> CC(=O)NC(O)C(C)O                                                 hydrogenation of the C=O bond                       -16.8                         -7.5
CC(=O)NC(O)C(C)=O + chlorine, ClCl -> CC(=O)NC(O)C(=O)CCl + hydrogen chloride, Cl                        chlorination of a saturated carbon                  -23.5                         -22.8
CC(=O)NC(O)C(C)=O + methane, C -> CC(=O)NCO + acetone, CC(C)=O                                           exchange of groups with methane                     6.2                           3.6
CC(=O)NC(O)C(C)=O -> CC(=O)NC(=O)C(C)=O + hydrogen, [H][H]                                               loss of hydrogen from the alcohol                   11.5                          3.1
CC(=O)NC(O)C(C)=O + methylamine, CN -> CN=C(C)C(O)NC(C)=O + water, O                                     imine formation with methylamine                    -2.5                          -1.5
CC(=O)NC(O)C(C)=O + methanol, CO -> COC(C)(O)C(O)NC(C)=O                                                 addition of methanol to the carbonyl group          -9.1                          4.6
CC(=O)NC(O)C(C)=O + hydroxylamine, NO -> CC(=O)NC(O)C(C)=NO + water, O                                   oxime formation                                     -10.6                         -9.3
CC(=O)NC(O)C(C)=O + water, O -> CC(=O)NC(O)C(C)(O)O                                                      hydration of the carbonyl group                     -6.2                          6.4
CC(=O)NCC(=O)C(O)S(C)(=O)=O + water, O -> CC(=O)NCC(O)(O)C(O)S(C)(=O)=O                                  hydration of the carbonyl group                     -9.4                          3.1
CC(=O)NCC(=O)C(O)S(C)(=O)=O -> CC(=O)NCC(=O)C(=O)S(C)(=O)=O + hydrogen, [H][H]                           loss of hydrogen from the alcohol                   31.2                          22.6
CC(=O)NCC(=O)C(O)S(C)(=O)=O + methane, C -> CC(=O)CNC(C)=O + CS(=O)(=O)CO                                exchange of groups with methane                     4.3                           0.3
CC(=O)NCC(=O)C(O)S(C)(=O)=O + chlorine, ClCl -> CC(=O)NCC(=O)C(O)S(=O)(=O)CCl + hydrogen chloride, Cl    chlorination of a saturated carbon                  -21.4                         -19.6
CC(=O)NCC(=O)C(O)S(C)(=O)=O + hydrogen, [H][H] -> CC(=O)NCC(O)C(O)S(C)(=O)=O                             hydrogenation of the C=O bond                       -20.2                         -10.4
CC(=O)NCC(=O)C(O)S(C)(=O)=O + chlorine, ClCl -> CC(=O)NCC(=O)C(O)(Cl)S(C)(=O)=O + hydrogen chloride, Cl  chlorination of a saturated carbon                  -26.1                         -24.7
CC(=O)NCC(=O)C(O)S(C)(=O)=O + methanol, CO -> COC(O)(CNC(C)=O)C(O)S(C)(=O)=O                             addition of methanol to the carbonyl group          -9.4                          4.8
CC(=O)NCC(=O)C(O)S(C)(=O)=O + hydroxylamine, NO -> CC(=O)NCC(=NO)C(O)S(C)(=O)=O + water, O               oxime formation                                     -12.3                         -10.1
CC(=O)OC(O)C(C)=O + water, O -> CC(=O)OC(O)C(C)(O)O                                                      hydration of the carbonyl group                     -8.6                          3.9
CC(=O)OC(O)C(C)=O + hydrogen, [H][H] -> CC(=O)OC(O)C(C)O                                                 hydrogenation of the C=O bond                       -19.8                         -10.1
CC(=O)OC(O)C(C)=O + hydrogen cyanide, C#N -> CC(=O)OC(O)C(C)(O)C#N                                       addition of hydrogen cyanide to the carbonyl group  -13.8                         -1.6
CC(=O)OC(O)C(C)=O + chlorine, ClCl -> CC(=O)OC(O)C(=O)CCl + hydrogen chloride, Cl                        chlorination of a saturated carbon                  -23.8                         -22.5
CC(=O)OC(O)C(C)=O + water, O -> CC(=O)C(O)O + acetic acid, CC(=O)O                                       hydrolysis of the C(=O)-O bond                      0.4                           -1.1
CC(=O)OC(O)C(C)=O + methane, C -> CC(=O)OCO + acetone, CC(C)=O                                           exchange of groups with methane                     2.4                           0.3
CC(=O)OC(O)C(C)=O + methanol, CO -> COC(C)(O)C(O)OC(C)=O                                                 addition of methanol to the carbonyl group          -10.6                         3.4
CC(=O)OC(O)C(C)=O + hydroxylamine, NO -> CC(=O)OC(O)C(C)=NO + water, O                                   oxime formation                                     -10.9                         -9.4
CC(=O)OCC(=O)C(O)C(N)=O + hydroxylamine, NO -> CC(=O)OCC(=NO)C(O)C(N)=O + water, O                       oxime formation                                     -10.5                         -7.9
CC(=O)OCC(=O)C(O)C(N)=O + methanol, CO -> COC(O)(COC(C)=O)C(O)C(N)=O                                     addition of methanol to the carbonyl group          -9.9                          3.4
CC(=O)OCC(=O)C(O)C(N)=O + methane, C -> CC(=O)OCC=O + CC(O)C(N)=O                                        exchange of groups with methane                     12.0                          8.5
CC(=O)OCC(=O)C(O)C(N)=O + methane, C -> ethane, CC + NC(=O)C(O)C(=O)COC=O                                exchange of groups with methane                     10.6                          10.5
CC(=O)OCC(=O)C(O)C(N)=O + chlorine, ClCl -> CC(=O)OC(Cl)C(=O)C(O)C(N)=O + hydrogen chloride, Cl          chlorination of a saturated carbon                  -25.1                         -24.2
CC(=O)OCC(=O)C(O)C(N)=O + methylamine, CN -> CN=C(COC(C)=O)C(O)C(N)=O + water, O                         imine formation with methylamine                    -2.2                          -0.8
CC(=O)OCC(=O)C(O)C(N)=O + water, O -> CC(=O)OCC(=O)C(O)C(=O)O + ammonia, N                               hydrolysis of the C(=O)-N bond                      4.8                           5.1
CC(=O)OCC(=O)C(O)C(N)=O + hydrogen cyanide, C#N -> CC(=O)OCC(O)(C#N)C(O)C(N)=O                           addition of hydrogen cyanide to the carbonyl group  -13.0                         -0.9
CC(=O)OCC(=O)C(O)CO + chlorine, ClCl -> O=C(CCl)OCC(=O)C(O)CO + hydrogen chloride, Cl                    chlorination of a saturated carbon                  -19.6                         -19.8
CC(=O)OCC(=O)C(O)CO + chlorine, ClCl -> CC(=O)OCC(=O)C(O)(Cl)CO + hydrogen chloride, Cl                  chlorination of a saturated carbon                  -30.8                         -30.2
CC(=O)OCC(=O)C(O)CO -> CC(=O)OCC(=O)C=CO + water, O                                                      loss of water                                       -0.3                          -12.0
CC(=O)OCC(=O)C(O)CO + hydroxylamine, NO -> CC(=O)OCC(=NO)C(O)CO + water, O                               oxime formation                                     -6.4                          -5.8
CC(=O)OCC(=O)C(O)CO + water, O -> CC(=O)OCC(O)(O)C(O)CO                                                  hydration of the carbonyl group                     -5.9                          6.0
CC(=O)OCC(=O)C(O)CO + methanol, CO -> COC(O)(COC(C)=O)C(O)CO                                             addition of methanol to the carbonyl group          -7.3                          5.8
CC(=O)OCC(=O)C(O)CO + methane, C -> CC(=O)OCC=O + CC(O)CO                                                exchange of groups with methane                     12.0                          8.3
CC(=O)OCC(=O)C(O)CO + hydrogen, [H][H] -> CC(=O)OCC(O)C(O)CO                                             hydrogenation of the C=O bond                       -16.6                         -7.0
CC(=O)OCC(=O)C(O)O + chlorine, ClCl -> O=C(CCl)OCC(=O)C(O)O + hydrogen chloride, Cl                      chlorination of a saturated carbon                  -22.1                         -21.3
CC(=O)OCC(=O)C(O)O -> CC(=O)OCC(=O)C(=O)O + hydrogen, [H][H]                                             loss of hydrogen from the alcohol                   5.9                           -3.1
CC(=O)OCC(=O)C(O)O + hydrogen cyanide, C#N -> CC(=O)OCC(O)(C#N)C(O)O                                     addition of hydrogen cyanide to the carbonyl group  -14.8                         -3.1
CC(=O)OCC(=O)C(O)O + methylamine, CN -> CN=C(COC(C)=O)C(O)O + water, O                                   imine formation with methylamine                    -3.2                          -2.4
CC(=O)OCC(=O)C(O)O + chlorine, ClCl -> CC(=O)OCC(=O)C(O)(O)Cl + hydrogen chloride, Cl                    chlorination of a saturated carbon                  -33.3                         -33.0
CC(=O)OCC(=O)C(O)O + water, O -> acetic acid, CC(=O)O + O=C(CO)C(O)O                                     hydrolysis of the C(=O)-O bond                      1.5                           -0.8
CC(=O)OCC(=O)C(O)O + methane, C -> CC(=O)C(O)O + methyl acetate, COC(C)=O                                exchange of groups with methane                     1.7                           -2.0
CC(=O)OCC(=O)C(O)O + methane, C -> CC(=O)OCC=O + CC(O)O                                                  exchange of groups with methane                     6.5                           3.7